Bonds broken and formed, calculated (isolated molecules, 298.15 K, bond dissociation enthalpies in kJ/mol, from a machine-learned potential, ±2 kJ/mol)

CN(C)CC(N)CC#N + Br → N#CCC(N)Br + CN(C)C
Broken: C-C in CN(C)CC(N)CC#N 316.4, Br-H in Br 364.7
Formed: C-Br in N#CCC(N)Br 279.0, C-H in CN(C)C 386.8
ΔH = 681.1 - 665.8 = 15.3 kJ/mol

CN(C)CCN + OO → O + CN(C)CC(N)O
Broken: H-C in CN(C)CCN 378.1, O-O in OO 209.5
Formed: H-O in O 496.4, C-O in CN(C)CC(N)O 395.0
ΔH = 587.6 - 891.4 = -303.8 kJ/mol

COC(=O)CC(N)CF + BrBr → COC(=O)CC(N)Br + FCBr
Broken: C-C in COC(=O)CC(N)CF 357.7, Br-Br in BrBr 192.5
Formed: C-Br in COC(=O)CC(N)Br 285.2, C-Br in FCBr 291.9
ΔH = 550.2 - 577.1 = -26.9 kJ/mol